# Calculated geometry (gas phase, Å, at the energy minimum)

26
C8H15NO2
H -2.5056 0.8155 -0.2424
H 1.4525 -2.9566 -0.7143
H -0.0673 -3.2013 -1.5880
C -2.2481 1.5089 0.5588
C 1.3798 1.9523 0.5621
H 1.8809 2.4675 -0.2553
H 1.7739 0.2598 -1.5985
H 0.7435 2.6693 1.0802
H 2.1391 1.5932 1.2712
H -0.1018 -2.0548 1.0132
H -0.7409 0.2508 -1.7588
H -1.7095 2.3386 0.1019
C 1.3413 -0.1446 -0.6842
O -0.6076 -0.6804 -1.9685
H -3.1492 1.8688 1.0447
H 1.2856 -2.4033 -2.3914
C -1.3690 0.8346 1.5784
H 0.5163 -0.0468 1.9471
N 0.5770 0.8684 0.0335
O -1.6403 0.8254 2.7593
C -0.1288 0.1191 1.0739
C -0.4648 -1.2331 0.3993
C 0.7687 -2.5196 -1.4404
H -1.5318 -1.3773 0.2375
C 0.2633 -1.1826 -0.9592
H 2.1430 -0.5720 -0.0601

Structure: CC(=O)[C@H]1C[C@@](C)(O)CN1C

17
C4H4F3NO4S
H -0.4535 -1.7094 1.9965
C -0.0265 0.3277 -2.4686
O 0.3617 0.1884 2.2339
H 0.9146 0.8698 -2.4871
H 0.0733 -0.6535 -2.9240
O -2.0128 0.4925 -3.6224
N -1.0169 1.0990 -3.2657
H -1.3630 -0.3198 1.3255
F 1.9649 0.6562 3.5965
F 0.7897 -1.1057 3.9911
C -0.5244 0.2170 -1.0375
C -0.3822 -0.7573 1.4776
C 1.3107 -0.3349 3.0319
O -1.3689 0.9294 -0.5742
O -0.7676 2.2711 -3.4833
S 0.3225 -1.0721 -0.1504
F 2.1783 -1.0984 2.3603

Structure: O=C(C[N+](=O)[O-])SCOC(F)(F)F

22
C6H11NO3S
C 1.4253 0.2568 1.4730
H 1.1762 1.1720 0.9407
O 0.9387 -0.4779 3.7016
C 1.2730 -0.9521 0.6028
H -1.5738 -0.9361 -2.9531
H 0.8904 -1.9285 -1.1943
H 1.3622 1.1011 -1.2392
H 2.4488 0.3164 1.8416
H -2.8980 -0.1874 -2.0203
C -1.8735 -0.5500 -1.9826
S -0.8858 0.8586 -1.5938
H 1.4094 -1.9021 1.1064
O -1.2288 1.2768 -0.2594
H -1.7584 -1.2938 -1.1994
O -0.9869 1.8007 -2.6672
C 0.5419 0.0972 2.7053
C 0.9827 -0.9689 -0.7013
H -1.3458 0.4612 3.3344
C 0.7880 0.2348 -1.5683
H 1.0414 0.0348 -2.6080
N -0.6993 0.6178 2.5830
H -1.0278 0.9686 1.6982

Structure: CS(=O)(=O)C/C=C\CC(N)=O

36
C16H14N2O3S
H -3.4634 2.5811 -1.4015
C -3.8371 1.5910 -1.1867
C 0.8413 1.2866 -0.0564
C -4.7615 -0.9977 -0.6813
C 3.0827 -0.5250 0.9957
C 4.2460 0.1790 1.2874
H 1.4580 -1.6701 1.7975
O -1.5729 -0.4672 -3.5366
H 3.0512 -2.5166 -0.6742
O 2.2664 -1.9765 -0.7951
C -3.6612 -0.8129 -1.5099
C 3.9746 -0.3147 3.6279
N -0.3096 1.6847 -0.6869
H 0.5302 -0.9345 -2.2856
O -1.9502 1.9984 -3.4235
C -3.2150 0.4818 -1.7520
H 5.5952 0.8381 2.8216
C 2.3622 -1.1241 2.0294
H -5.1288 -1.9955 -0.4899
H -3.1611 -1.6477 -1.9789
C -4.9320 1.3911 -0.3565
C 1.3554 0.1594 -0.6541
N 0.4934 -0.1382 -1.6705
C -5.3912 0.1011 -0.1054
C 2.8095 -1.0225 3.3393
S -1.8145 0.7311 -2.7826
H 4.8052 0.6446 0.4857
C 4.6910 0.2887 2.6025
H 1.2385 1.8218 0.7883
H 3.3841 -0.2653 -1.0920
H 2.2505 -1.4913 4.1365
H 4.3208 -0.2369 4.6487
C 2.5966 -0.6379 -0.4273
C -0.4806 0.8039 -1.6442
H -5.4278 2.2399 0.0915
H -6.2458 -0.0478 0.5393

Structure: O=S(=O)(c1ccccc1)c1ncc([C@H](O)c2ccccc2)[nH]1

21
C6H10F3NO
C -0.7130 -0.1911 1.2977
H 0.6501 1.2765 -2.7686
H -1.5131 1.5402 -1.3750
H -0.9620 -0.6338 -0.6717
H 2.2050 1.5850 -2.0014
O -0.5718 0.6498 2.1659
H 0.4476 3.0377 -0.9863
H -1.3961 2.0996 0.2962
F -0.0033 -2.5831 -0.4447
C 1.2005 1.2032 -1.8293
H -0.4047 -1.7540 2.6912
C -0.6659 -1.6761 1.6403
H -1.6384 -2.1398 1.4805
N -0.9559 0.1098 0.0022
H 1.0646 1.9100 0.2064
C 0.5001 1.9796 -0.7241
C -0.9171 1.4864 -0.4636
C 0.3479 -2.4606 0.8518
F 1.5534 -1.8885 0.8733
H 1.2929 0.1477 -1.5728
F 0.4793 -3.6986 1.3318

Structure: CCCNC(=O)CC(F)(F)F

17
C5H9NO2
C -1.7146 -0.3586 0.2545
C 1.9876 0.2591 -0.0136
C 0.9365 0.1764 1.7253
O 2.6992 0.2464 -0.9633
H 0.8311 0.9797 2.4473
H -2.1531 0.6308 0.0545
H -1.6766 -0.5082 1.3325
C 0.5029 0.4707 0.2879
H -2.3659 -1.1181 -0.1725
H 0.1933 1.5138 0.1209
H -1.0741 -1.0654 -2.1948
H 0.5672 -0.4018 -2.1780
H 0.5809 -0.7733 2.1129
C -0.4309 -0.3032 -1.7603
H -0.8299 0.6860 -2.0305
O 2.3304 0.0572 1.2930
N -0.3839 -0.4915 -0.3158

Structure: CN(C)[C@H]1COC1=O